Conformers of COC(=O)[C@H]1CCN(C(=O)OC)C(=O)C1 (calculated, isolated molecules, atoms numbered as in the SMILES, hydrogens last, from a machine-learned potential, ±0.4 kJ/mol)

conformer: shape, energy above the lowest (kJ/mol)
1: C1-O2-C3-O4 1°; O2-C3-C5-C6 80°; C7-N8-C9-O10 -10°; N8-C9-O11-C12 179°, 0.00
2: C1-O2-C3-O4 -1°; O2-C3-C5-C6 167°; C7-N8-C9-O10 -11°; N8-C9-O11-C12 178°, 0.86
3: C1-O2-C3-O4 0°; O2-C3-C5-C6 80°; C7-N8-C9-O10 9°; N8-C9-O11-C12 -178°, 1.19
4: C1-O2-C3-O4 0°; O2-C3-C5-C6 -168°; C7-N8-C9-O10 10°; N8-C9-O11-C12 -179°, 3.74
5: C1-O2-C3-O4 0°; O2-C3-C5-C6 -95°; C7-N8-C9-O10 -11°; N8-C9-O11-C12 179°, 4.19